Tautomers, computed (gas phase, 298.15 K, ±0.5 kcal/mol):

{"tautomer_a": "CN(CCO)C(=O)CCl", "tautomer_b": "CN(CCO)C(O)=CCl", "delta_h_a_to_b_kcal_per_mol": 20.8, "delta_g_a_to_b_kcal_per_mol": 21.0, "b_at_equilibrium": "<1"}
{"tautomer_a": "C=CC(C=O)C(C)(C)C", "tautomer_b": "C=CC(=CO)C(C)(C)C", "delta_h_a_to_b_kcal_per_mol": 4.6, "delta_g_a_to_b_kcal_per_mol": 5.4, "b_at_equilibrium": "<1"}
{"tautomer_a": "Cc1ccc(-c2ccccc2)cc1C(N)=O", "tautomer_b": "Cc1ccc(-c2ccccc2)cc1C(=N)O", "delta_h_a_to_b_kcal_per_mol": 11.9, "delta_g_a_to_b_kcal_per_mol": 12.2, "b_at_equilibrium": "<1"}
{"tautomer_a": "CC(=O)NN1CCC(Cl)CC1", "tautomer_b": "C=C(O)NN1CCC(Cl)CC1", "delta_h_a_to_b_kcal_per_mol": 21.2, "delta_g_a_to_b_kcal_per_mol": 22.1, "b_at_equilibrium": "<1"}
{"tautomer_a": "CC(=O)NN1CCC(Cl)CC1", "tautomer_b": "CC(O)=NN1CCC(Cl)CC1", "delta_h_a_to_b_kcal_per_mol": 3.7, "delta_g_a_to_b_kcal_per_mol": 4.4, "b_at_equilibrium": "<1"}
{"tautomer_a": "C=CC1CCC(C(=O)O)C(N)C1", "tautomer_b": "C=CC1CCC(=C(O)O)C(N)C1", "delta_h_a_to_b_kcal_per_mol": 21.6, "delta_g_a_to_b_kcal_per_mol": 21.1, "b_at_equilibrium": "<1"}
{"tautomer_a": "CC(=O)C(=C=O)Cc1ccc(C)cc1", "tautomer_b": "C=C(O)C(=C=O)Cc1ccc(C)cc1", "delta_h_a_to_b_kcal_per_mol": 16.1, "delta_g_a_to_b_kcal_per_mol": 16.9, "b_at_equilibrium": "<1"}